Reaction enthalpies from bond strengths, calculated (gas phase, 298.15 K, bond dissociation enthalpies in kJ/mol, ±2 kJ/mol):

CC(=O)NCC(C)CO + F -> CC(=O)NCF + CCCO: ΔH 64 kJ/mol
  broken: C-C in CC(=O)NCC(C)CO 365, F-H in F 570
  formed: C-F in CC(=O)NCF 457, C-H in CCCO 414